## Calculated conformers (isolated molecules, atoms numbered as in the SMILES, hydrogens last, ±0.4 kJ/mol)

### C[C@]1([C@@H](Oc2cn[nH]c2)B(O)O)C[C@H](CNc2nnno2)CCN1

conformer,shape,relative energy (kJ/mol)
1,C1-C2-C3-O4 175°; C2-C3-O4-C5 -162°; C3-O4-C5-C6 -3°; C2-C3-B10-O11 -97°; C3-B10-O11-H32 -6°; hydrogen bond O11-H···N18 2.10 Å,0.0
2,C1-C2-C3-O4 56°; C2-C3-O4-C5 -155°; C3-O4-C5-C6 179°; C2-C3-B10-O11 -105°; C3-B10-O11-H32 -3°; hydrogen bond N16-H···N24 1.91 Å,10.7
3,C1-C2-C3-O4 60°; C2-C3-O4-C5 -160°; C3-O4-C5-C6 180°; C2-C3-B10-O11 -96°; C3-B10-O11-H32 -7°; hydrogen bond N16-H···O12 2.12 Å,16.4
4,C1-C2-C3-O4 178°; C2-C3-O4-C5 -170°; C3-O4-C5-C6 -173°; C2-C3-B10-O11 97°; C3-B10-O11-H32 -177°,31.7
5,C1-C2-C3-O4 171°; C2-C3-O4-C5 -114°; C3-O4-C5-C6 -144°; C2-C3-B10-O11 76°; C3-B10-O11-H32 179°; C1 on C2 axial; C3 on C2 equatorial; C15 on C14 axial,35.4

### C[C@]1([C@@H](Oc2cn[nH]c2)B(O)O)C[C@@H](CNc2nnno2)CCN1

conformer,shape,relative energy (kJ/mol)
1,C1-C2-C3-O4 50°; C2-C3-O4-C5 -104°; C3-O4-C5-C6 -175°; C2-C3-B10-O11 68°; C3-B10-O11-H32 179°; C1 on C2 axial; C3 on C2 equatorial; C15 on C14 equatorial,0.0
2,C1-C2-C3-O4 -67°; C2-C3-O4-C5 -104°; C3-O4-C5-C6 -40°; C2-C3-B10-O11 -133°; C3-B10-O11-H32 3°; hydrogen bond O12-H···N24 1.98 Å,7.2
3,C1-C2-C3-O4 -69°; C2-C3-O4-C5 -145°; C3-O4-C5-C6 -17°; C2-C3-B10-O11 -131°; C3-B10-O11-H32 1°; hydrogen bond O12-H···N24 1.97 Å,12.2
4,C1-C2-C3-O4 -70°; C2-C3-O4-C5 -155°; C3-O4-C5-C6 -5°; C2-C3-B10-O11 -111°; C3-B10-O11-H32 -2°; hydrogen bond N24-H···O12 2.24 Å,16.7
5,C1-C2-C3-O4 55°; C2-C3-O4-C5 -115°; C3-O4-C5-C6 -175°; C2-C3-B10-O11 -99°; C3-B10-O11-H32 -179°,51.0

### N=C(CCl)Cc1ccc(N)cc1

conformer,shape,relative energy (kJ/mol)
1,N1-C2-C3-Cl4 3°; N1-C2-C5-C6 -110°; C2-C5-C6-C7 -117°; C8-C9-N10-H20 27°,0.0
2,N1-C2-C3-Cl4 -117°; N1-C2-C5-C6 6°; C2-C5-C6-C7 85°; C8-C9-N10-H20 -157°,0.7
3,N1-C2-C3-Cl4 -123°; N1-C2-C5-C6 -122°; C2-C5-C6-C7 -108°; C8-C9-N10-H20 -157°,2.2
4,N1-C2-C3-Cl4 -124°; N1-C2-C5-C6 -118°; C2-C5-C6-C7 -107°; C8-C9-N10-H20 156°,4.5

### NCc1cccc(CCc2ccccc2)c1

conformer,shape,relative energy (kJ/mol)
1,H17-N1-C2-C3 56°; N1-C2-C3-C4 97°; C6-C7-C8-C9 -87°; C7-C8-C9-C10 -60°; C8-C9-C10-C11 -78°,0.0
2,H17-N1-C2-C3 176°; N1-C2-C3-C4 80°; C6-C7-C8-C9 -85°; C7-C8-C9-C10 -57°; C8-C9-C10-C11 -80°,2.9
3,H17-N1-C2-C3 56°; N1-C2-C3-C4 -94°; C6-C7-C8-C9 -85°; C7-C8-C9-C10 -62°; C8-C9-C10-C11 96°,4.4
4,H17-N1-C2-C3 57°; N1-C2-C3-C4 -89°; C6-C7-C8-C9 -93°; C7-C8-C9-C10 63°; C8-C9-C10-C11 -95°,5.5
5,H17-N1-C2-C3 -176°; N1-C2-C3-C4 -141°; C6-C7-C8-C9 -98°; C7-C8-C9-C10 62°; C8-C9-C10-C11 -95°,5.9

### CS/C(C)=N\O

conformer,shape,relative energy (kJ/mol)
1,C1-S2-C3-C4 -146°; C3-N5-O6-H13 179°,0.0
2,C1-S2-C3-C4 -97°; C3-N5-O6-H13 7°,9.0

### OCc1cccc2cc(S)[nH]c12

conformer,shape,relative energy (kJ/mol)
1,H13-O1-C2-C3 -60°; O1-C2-C3-C4 136°; C8-C9-S10-H20 109°,0.0
2,H13-O1-C2-C3 60°; O1-C2-C3-C4 -137°; C8-C9-S10-H20 100°,0.8
3,H13-O1-C2-C3 180°; O1-C2-C3-C4 142°; C8-C9-S10-H20 -100°; hydrogen bond N11-H···O1 2.26 Å,5.9